Calculated conformers of C[C@H]1CNC[C@H]1[C@@](O)(c1ccno1)[Si](C)(C)C (gas phase, atoms numbered as in the SMILES, hydrogens last, from a machine-learned potential, ±0.004 eV)

{"conformer": "1", "shape": "C5-C6-C7-O8 65°; C6-C7-O8-H28 -38°; C6-C7-C9-C10 -136°; C6-C7-Si14-C15 88°; hydrogen bond O8-H···N4 1.93 Å", "energy_above_the_lowest_ev": 0.000}
{"conformer": "2", "shape": "C5-C6-C7-O8 51°; C6-C7-O8-H28 55°; C6-C7-C9-C10 -135°; C6-C7-Si14-C15 -47°", "energy_above_the_lowest_ev": 0.103}
{"conformer": "3", "shape": "C5-C6-C7-O8 68°; C6-C7-O8-H28 -42°; C6-C7-C9-C10 46°; C6-C7-Si14-C15 85°; hydrogen bond O8-H···N4 1.96 Å", "energy_above_the_lowest_ev": 0.124}
{"conformer": "4", "shape": "C5-C6-C7-O8 59°; C6-C7-O8-H28 -67°; C6-C7-C9-C10 -126°; C6-C7-Si14-C15 -39°", "energy_above_the_lowest_ev": 0.154}
{"conformer": "5", "shape": "C5-C6-C7-O8 59°; C6-C7-O8-H28 134°; C6-C7-C9-C10 42°; C6-C7-Si14-C15 -166°", "energy_above_the_lowest_ev": 0.190}